Electron affinities of radicals, calculated (isolated molecules, 298.15 K, machine-learned potential, ±0.03 eV):

radical: anion, electron affinity (eV)
CC(C)(C)COC(=O)C([NH])c1ccccc1: CC(C)(C)COC(=O)C([NH-])c1ccccc1, 1.461
CC(C)(C)COC(=O)[C](N)c1ccccc1: CC(C)(C)COC(=O)[C-](N)c1ccccc1, 1.499